## Bond dissociation enthalpy by substituent (computed, gas phase, 298.15 K, ±2 kJ/mol)

substituent: molecule, product, bond dissociation enthalpy (kJ/mol)
methoxycarbonyl: COC(=O)CC(C)C#N, COC(=O)[CH]C(C)C#N + [H], 402
2-oxopropyl: CC(=O)CCC(C)C#N, CC(=O)C[CH]C(C)C#N + [H], 422
nitro: CC(C#N)C[N+](=O)[O-], CC(C#N)[CH][N+](=O)[O-] + [H], 412
ethyl: CCCC(C)C#N, CC[CH]C(C)C#N + [H], 420
4-fluorophenyl: CC(C#N)Cc1ccc(F)cc1, CC(C#N)[CH]c1ccc(F)cc1 + [H], 379
allyl: C=CCCC(C)C#N, C=CC[CH]C(C)C#N + [H], 422
bromo: CC(C#N)CBr, CC(C#N)[CH]Br + [H], 417
benzyl: CC(C#N)CCc1ccccc1, CC(C#N)[CH]Cc1ccccc1 + [H], 422
formyl: CC(C#N)CC=O, CC(C#N)[CH]C=O + [H], 388
aminomethyl: CC(C#N)CCN, CC(C#N)[CH]CN + [H], 423
cyano: CC(C#N)CC#N, CC(C#N)[CH]C#N + [H], 397
H: CC(C)C#N, [CH2]C(C)C#N + [H], 432